Isomers (computed, isolated molecules, 298.15 K)

C11H14O4S (±0.03 eV)

isomer: relative enthalpy (eV)
O=S(=O)(O)O[C@@H]1CCC[C@@H]1c1ccccc1: 0.000
COC(=O)CCc1cccc(S(C)(=O)=O)c1: 0.226
C[S@@](=O)CC(=O)C[C@H](O)Oc1ccccc1: 1.146
COc1ccc(C[C@@H](C=O)S(C)(=O)=O)cc1: 1.240
COc1ccc(CC(=O)[C@@H](O)[S@](C)=O)cc1: 1.467
COc1ccc(CO/C=C/S(C)(=O)=O)cc1: 1.928

C10H11NO (±0.02 eV)

CC(=O)c1cccc(C2CC2)n1: 0.000
CC(=O)c1cnccc1C1CC1: 0.348
CC(=O)c1ccncc1C1CC1: 0.401

C12H21N (±0.02 eV)

C=C[C@@H](C[C@H](C=C)N(C)C)C(=C)C: 0.000
C=CC[C@@H](C=C)C[C@H](C=C)N(C)C: 0.179

C12H16O4S (±0.012 eV)

O=S(=O)(O)O[C@@H]1CCC[C@H](c2ccccc2)C1: 0.000
O=S(=O)(O)O[C@@H]1CCC[C@@H](c2ccccc2)C1: 0.002

C13H12O (±0.01 eV)

C/C(=C\c1ccccc1)c1ccco1: 0.000
C/C(=C/c1ccccc1)c1ccco1: 0.089

C17H22O2 (±0.04 eV)

O=C(O[C@@H]1CC[C@H]2CCCC[C@@H]2C1)c1ccccc1: 0.000
O=C(Oc1ccccc1)[C@@H]1CC[C@H]2CCCC[C@@H]2C1: 0.254
CC[C@@](C)(CCO)c1cccc2c(O)c(C)ccc12: 1.017

C16H26F2N2O3S (±0.015 eV)

NC(=O)[C@@]12CCC[C@@H]1CC[C@]2(C(F)F)S(=O)(=O)NC1CCCCC1: 0.000
NC(=O)[C@@]12CCC[C@@H]1CC[C@@]2(C(F)F)S(=O)(=O)NC1CCCCC1: 0.057
NC(=O)[C@@]12CCC[C@H]1CC[C@@]2(C(F)F)S(=O)(=O)NC1CCCCC1: 0.561
NC(=O)[C@@]12CCC[C@H]1CC[C@]2(C(F)F)S(=O)(=O)NC1CCCCC1: 0.717

C8H7ClN4OS2 (±0.011 eV)

C#CN[C@@H](S)Sc1nnoc1[C@H](Cl)NC#C: 0.000
C#CN[C@@H](Cl)c1onnc1S[C@@H](S)NC#C: 0.009